Calculated conformers of O=S(=O)(CCCC[C@H]1C[C@H]2CCCC[C@H]12)c1nc[nH]n1 (gas phase, atoms numbered as in the SMILES, hydrogens last, ±0.4 kJ/mol):

| conformer | shape | ΔE (kJ/mol) |
| --- | --- | --- |
| 1 | O1-S2-C4-C5 -179°; S2-C4-C5-C6 167°; C4-C5-C6-C7 -59°; C5-C6-C7-C8 -51°; C6-C7-C8-C9 -166°; C9 on C10 equatorial; C8 on C15 equatorial | 0.00 |
| 2 | O1-S2-C4-C5 49°; S2-C4-C5-C6 -179°; C4-C5-C6-C7 178°; C5-C6-C7-C8 63°; C6-C7-C8-C9 61°; C9 on C10 equatorial; C8 on C15 equatorial | 1.41 |
| 3 | O1-S2-C4-C5 -65°; S2-C4-C5-C6 177°; C4-C5-C6-C7 -59°; C5-C6-C7-C8 -53°; C6-C7-C8-C9 -163°; C9 on C10 equatorial; C8 on C15 equatorial | 2.59 |
| 4 | O1-S2-C4-C5 -79°; S2-C4-C5-C6 68°; C4-C5-C6-C7 178°; C5-C6-C7-C8 176°; C6-C7-C8-C9 -170°; C9 on C10 equatorial; C8 on C15 equatorial | 4.55 |
| 5 | O1-S2-C4-C5 35°; S2-C4-C5-C6 66°; C4-C5-C6-C7 173°; C5-C6-C7-C8 179°; C6-C7-C8-C9 66°; C9 on C10 equatorial; C8 on C15 equatorial | 5.22 |